## Calculated effects of one substituent (isolated molecules, 298.15 K, from a machine-learned potential, ±0.6 kcal/mol)

### Bond dissociation enthalpy

substituent: molecule, product, bond dissociation enthalpy (kcal/mol)
phenyl: NCCc1cccc(-c2ccccc2)c1, NCCc1c[c]cc(-c2ccccc2)c1 + [H], 112.4
cyclopropyl: NCCc1cccc(C2CC2)c1, NCCc1c[c]cc(C2CC2)c1 + [H], 112.3
benzyl: NCCc1cccc(Cc2ccccc2)c1, NCCc1c[c]cc(Cc2ccccc2)c1 + [H], 112.4
nitro: NCCc1cccc([N+](=O)[O-])c1, NCCc1c[c]cc([N+](=O)[O-])c1 + [H], 113.3
ethynyl: C#Cc1cccc(CCN)c1, C#Cc1c[c]cc(CCN)c1 + [H], 112.7
isopropyl: CC(C)c1cccc(CCN)c1, CC(C)c1c[c]cc(CCN)c1 + [H], 112.3
tert-butyl: CC(C)(C)c1cccc(CCN)c1, CC(C)(C)c1c[c]cc(CCN)c1 + [H], 112.1
H: NCCc1ccccc1, NCCc1c[c]ccc1 + [H], 112.4
acetamido: CC(=O)Nc1cccc(CCN)c1, CC(=O)Nc1c[c]cc(CCN)c1 + [H], 112.4
vinyl: C=Cc1cccc(CCN)c1, C=Cc1c[c]cc(CCN)c1 + [H], 112.5
bromo: NCCc1cccc(Br)c1, NCCc1c[c]cc(Br)c1 + [H], 112.6
acetyl: CC(=O)c1cccc(CCN)c1, CC(=O)c1c[c]cc(CCN)c1 + [H], 112.5
fluoro: NCCc1cccc(F)c1, NCCc1c[c]cc(F)c1 + [H], 112.8
methylthio: CSc1cccc(CCN)c1, CSc1c[c]cc(CCN)c1 + [H], 112.4
carboxy: NCCc1cccc(C(=O)O)c1, NCCc1c[c]cc(C(=O)O)c1 + [H], 112.9
hydroxymethyl: NCCc1cccc(CO)c1, NCCc1c[c]cc(CO)c1 + [H], 112.4
formyl: NCCc1cccc(C=O)c1, NCCc1c[c]cc(C=O)c1 + [H], 112.8
hydroxy: NCCc1cccc(O)c1, NCCc1c[c]cc(O)c1 + [H], 112.5
methylsulfonyl: CS(=O)(=O)c1cccc(CCN)c1, CS(=O)(=O)c1c[c]cc(CCN)c1 + [H], 113.0
acetoxy: CC(=O)Oc1cccc(CCN)c1, CC(=O)Oc1c[c]cc(CCN)c1 + [H], 112.8
ethyl: CCc1cccc(CCN)c1, CCc1c[c]cc(CCN)c1 + [H], 112.3
methoxy: COc1cccc(CCN)c1, COc1c[c]cc(CCN)c1 + [H], 112.4
carbamoyl: NCCc1cccc(C(N)=O)c1, NCCc1c[c]cc(C(N)=O)c1 + [H], 112.7
methoxycarbonyl: COC(=O)c1cccc(CCN)c1, COC(=O)c1c[c]cc(CCN)c1 + [H], 112.8
mercapto: NCCc1cccc(S)c1, NCCc1c[c]cc(S)c1 + [H], 112.5
dimethylamino: CN(C)c1cccc(CCN)c1, CN(C)c1c[c]cc(CCN)c1 + [H], 112.0
trifluoromethyl: NCCc1cccc(C(F)(F)F)c1, NCCc1c[c]cc(C(F)(F)F)c1 + [H], 113.1
aminomethyl: NCCc1cccc(CN)c1, NCCc1c[c]cc(CN)c1 + [H], 112.3
methyl: Cc1cccc(CCN)c1, Cc1c[c]cc(CCN)c1 + [H], 112.3
amino: NCCc1cccc(N)c1, NCCc1c[c]cc(N)c1 + [H], 112.3
chloro: NCCc1cccc(Cl)c1, NCCc1c[c]cc(Cl)c1 + [H], 112.7
cyano: N#Cc1cccc(CCN)c1, N#Cc1c[c]cc(CCN)c1 + [H], 113.2

### Deprotonation enthalpy

substituent: molecule, product, deprotonation enthalpy (kcal/mol)
methoxycarbonyl: COC(=O)C(CO)CSC, COC(=O)C(C[O-])CSC, 364.6
methyl: CSCC(C)CO, CSCC(C)C[O-], 371.4
methoxy: COC(CO)CSC, COC(C[O-])CSC, 367.8
hydroxymethyl: CSCC(CO)CO, CSCC(C[O-])CO, 353.2
hydroxy: CSCC(O)CO, CSCC(O)C[O-], 360.6
H: CSCCCO, CSCCC[O-], 370.0

### Esterification with methanol with CO

substituent: molecule, product, reaction enthalpy (kcal/mol)
cyano: N#Cc1ccc(CC(C#N)C(=O)O)cc1, COC(=O)C(C#N)Cc1ccc(C#N)cc1 + O, -6.3
cyclopropyl: N#Cc1ccc(CC(C(=O)O)C2CC2)cc1, COC(=O)C(Cc1ccc(C#N)cc1)C1CC1 + O, -5.4
H: N#Cc1ccc(CCC(=O)O)cc1, COC(=O)CCc1ccc(C#N)cc1 + O, -5.2
trifluoromethyl: N#Cc1ccc(CC(C(=O)O)C(F)(F)F)cc1, COC(=O)C(Cc1ccc(C#N)cc1)C(F)(F)F + O, -6.0
2-thienyl: N#Cc1ccc(CC(C(=O)O)c2cccs2)cc1, COC(=O)C(Cc1ccc(C#N)cc1)c1cccs1 + O, -5.5
difluoromethyl: N#Cc1ccc(CC(C(=O)O)C(F)F)cc1, COC(=O)C(Cc1ccc(C#N)cc1)C(F)F + O, -5.4